Reaction enthalpies from bond strengths (computed, isolated molecules, 298.15 K, bond dissociation enthalpies in kJ/mol, machine-learned potential, ±3 kJ/mol)

CN(c1ccncc1)C1CCCC1S(N)(=O)=O + hydrogen, [H][H] → CNc1ccncc1 + NS(=O)(=O)C1CCCC1
Broken: N-C in CN(c1ccncc1)C1CCCC1S(N)(=O)=O 303, H-H in hydrogen, [H][H] 435
Formed: N-H in CNc1ccncc1 389, C-H in NS(=O)(=O)C1CCCC1 403
ΔH = 738 - 792 = -54 kJ/mol

CN(c1cncc(C#N)c1)C1CCCS1 + chloromethane, CCl → methane, C + CN(c1cc(C#N)cnc1Cl)C1CCCS1
Broken: H-C in CN(c1cncc(C#N)c1)C1CCCS1 436, C-Cl in chloromethane, CCl 350
Formed: H-C in methane, C 438, C-Cl in CN(c1cc(C#N)cnc1Cl)C1CCCS1 369
ΔH = 786 - 807 = -21 kJ/mol